## Calculated conformers (isolated molecules, atoms numbered as in the SMILES, hydrogens last, ±0.4 kJ/mol)

### C1CNC[C@H]2CCC[C@H]2C1

| conformer | shape | relative energy (kJ/mol) |
| --- | --- | --- |
| 1 | differs in other angles | 0.00 |
| 2 | differs in other angles | 3.94 |
| 3 | differs in other angles | 9.84 |
| 4 | differs in other angles | 13.83 |
| 5 | differs in other angles | 13.83 |

### C1CNC[C@H]2CCC[C@@H]2C1

| conformer | shape | relative energy (kJ/mol) |
| --- | --- | --- |
| 1 | differs in other angles | 0.00 |
| 2 | differs in other angles | 7.64 |

### C#CC/C=C/CF

| conformer | shape | relative energy (kJ/mol) |
| --- | --- | --- |
| 1 | C2-C3-C4-C5 0°; C4-C5-C6-F7 0° | 0.00 |
| 2 | C2-C3-C4-C5 -122°; C4-C5-C6-F7 121° | 3.14 |

### CS[C@H](Br)CCc1cccs1

| conformer | shape | relative energy (kJ/mol) |
| --- | --- | --- |
| 1 | C1-S2-C3-Br4 -66°; S2-C3-C5-C6 -174°; C3-C5-C6-C7 55°; C5-C6-C7-C8 -105° | 0.00 |
| 2 | C1-S2-C3-Br4 -69°; S2-C3-C5-C6 -64°; C3-C5-C6-C7 -54°; C5-C6-C7-C8 104° | 1.80 |
| 3 | C1-S2-C3-Br4 69°; S2-C3-C5-C6 -170°; C3-C5-C6-C7 56°; C5-C6-C7-C8 -104° | 3.05 |
| 4 | C1-S2-C3-Br4 68°; S2-C3-C5-C6 -59°; C3-C5-C6-C7 -60°; C5-C6-C7-C8 -74° | 5.77 |
| 5 | C1-S2-C3-Br4 -67°; S2-C3-C5-C6 57°; C3-C5-C6-C7 178°; C5-C6-C7-C8 93° | 7.06 |

### CN[C@]1(C(=O)O)N[C@](NO)(C(C)(C)COC)C[C@H]1NC(C)=O

| conformer | shape | relative energy (kJ/mol) |
| --- | --- | --- |
| 1 | C1-N2-C3-C4 82°; N2-C3-C4-O5 -160°; C3-C4-O6-H27 -5°; N7-C8-N9-O10 154°; C8-N9-O10-H30 95°; hydrogen bond O6-H···N2 1.88 Å; hydrogen bond O10-H···O15 1.87 Å; hydrogen bond N19-H···O5 2.24 Å | 0.00 |
| 2 | C1-N2-C3-C4 65°; N2-C3-C4-O5 39°; C3-C4-O6-H27 -6°; N7-C8-N9-O10 165°; C8-N9-O10-H30 -121°; hydrogen bond N19-H···O5 2.15 Å | 16.18 |
| 3 | C1-N2-C3-C4 56°; N2-C3-C4-O5 -84°; C3-C4-O6-H27 -176°; N7-C8-N9-O10 -53°; C8-N9-O10-H30 109°; hydrogen bond O10-H···O5 2.12 Å | 17.02 |
| 4 | C1-N2-C3-C4 -73°; N2-C3-C4-O5 -15°; C3-C4-O6-H27 174°; N7-C8-N9-O10 -43°; C8-N9-O10-H30 40°; hydrogen bond O10-H···N7 2.04 Å | 18.59 |
| 5 | C1-N2-C3-C4 -54°; N2-C3-C4-O5 -4°; C3-C4-O6-H27 178°; N7-C8-N9-O10 -45°; C8-N9-O10-H30 106° | 23.72 |

### CC(=O)On1cccc1

| conformer | shape | relative energy (kJ/mol) |
| --- | --- | --- |
| 1 | C1-C2-O4-N5 180°; C2-O4-N5-C6 -90° | 0.00 |
| 2 | C1-C2-O4-N5 0°; C2-O4-N5-C6 -91° | 8.38 |